Calculated heats of reaction (isolated molecules, 298.15 K, machine-learned potential, ±0.5 kcal/mol)

| reaction | type | heat of reaction (kcal/mol) | ΔG (kcal/mol) |
| --- | --- | --- | --- |
| CC(S)C(=O)O + ClCl ⇌ CC(S)(Cl)C(=O)O + Cl | chlorination of a saturated carbon | -26.0 | -25.1 |
| CC(S)C(=O)O + CN ⇌ CNC(=O)C(C)S + O | condensation of the acid with methylamine | -8.1 | -7.4 |
| CC(S)C(=O)O + C ⇌ CC + O=C(O)CS | exchange of groups with methane | 5.2 | 3.9 |
| CC(S)C(=O)O + ClCl ⇌ O=C(O)C(S)CCl + Cl | chlorination of a saturated carbon | -27.8 | -27.2 |